Conformers of COC(=O)[C@H]1C[C@@](O)(F)NC[C@@H]1F, computed (gas phase, atoms numbered as in the SMILES, hydrogens last, machine-learned potential, ±0.004 eV)

conformer: shape, relative energy (eV)
1: C1-O2-C3-O4 3°; O2-C3-C5-C6 51°; C6-C7-O8-H20 -172°; C3 on C5 axial; O8 on C7 equatorial; F9 on C7 axial; F13 on C12 axial, 0.000
2: C1-O2-C3-O4 -2°; O2-C3-C5-C6 -132°; C6-C7-O8-H20 -172°; C3 on C5 axial; O8 on C7 equatorial; F9 on C7 axial; F13 on C12 axial, 0.057
3: C1-O2-C3-O4 0°; O2-C3-C5-C6 106°; C6-C7-O8-H20 -170°; C3 on C5 equatorial; O8 on C7 axial; F9 on C7 equatorial; F13 on C12 equatorial, 0.061
4: C1-O2-C3-O4 3°; O2-C3-C5-C6 52°; C6-C7-O8-H20 64°; C3 on C5 axial; O8 on C7 equatorial; F9 on C7 axial; F13 on C12 axial, 0.068
5: C1-O2-C3-O4 1°; O2-C3-C5-C6 -74°; C6-C7-O8-H20 -170°; C3 on C5 equatorial; O8 on C7 axial; F9 on C7 equatorial; F13 on C12 equatorial, 0.104